A molecule relaxed and distorted, calculated positions (Å). Atoms in the order of the SMILES, hydrogens last

O=C1OC[C@H]1c1ccc(Cl)cc1:

Relaxed:
atom x y z
O1 -2.626 -0.377 -1.937
C2 -1.570 -0.900 -1.815
O3 -0.747 -1.372 -2.802
C4 0.269 -1.769 -1.826
C5 -0.624 -1.287 -0.674
C6 -0.134 -0.176 0.200
C7 -0.127 -0.311 1.585
C8 0.338 0.713 2.402
C9 0.800 1.883 1.820
Cl10 1.386 3.163 2.825
C11 0.796 2.047 0.439
C12 0.328 1.016 -0.362
H13 0.455 -2.837 -1.882
H14 1.181 -1.198 -1.974
H15 -1.040 -2.099 -0.080
H16 -0.491 -1.225 2.036
H17 0.343 0.607 3.477
H18 1.150 2.969 0.005
H19 0.313 1.150 -1.437

8.0 kcal/mol higher:
atom x y z
O1 -2.613 -0.386 -1.954
C2 -1.593 -0.917 -1.815
O3 -0.735 -1.343 -2.822
C4 0.251 -1.764 -1.787
C5 -0.596 -1.303 -0.676
C6 -0.123 -0.162 0.196
C7 -0.150 -0.293 1.575
C8 0.344 0.736 2.435
C9 0.802 1.846 1.809
Cl10 1.377 3.132 2.872
C11 0.849 2.058 0.457
C12 0.361 0.995 -0.357
H13 0.471 -2.831 -1.900
H14 1.183 -1.192 -1.947
H15 -1.008 -2.105 -0.097
H16 -0.483 -1.198 2.043
H17 0.336 0.647 3.499
H18 1.165 2.961 0.029
H19 0.300 1.160 -1.421